Calculated positions (Å), molecules relaxed and distorted. Atoms in the order of the SMILES, hydrogens last

# CC(=O)[C@H](N)C(=O)NCS(C)(=O)=O

Relaxed:
25
positions
C 2.010 -2.875 0.039
C 1.495 -2.110 -1.141
O 2.075 -2.069 -2.202
C 0.145 -1.382 -1.000
N -0.284 -0.856 -2.279
C 0.281 -0.279 0.063
O 0.454 -0.531 1.246
N 0.197 0.970 -0.440
C 0.259 2.122 0.397
S -1.364 2.735 0.866
C -1.991 1.507 1.965
O -1.144 3.944 1.603
O -2.178 2.740 -0.316
H 3.021 -3.214 -0.163
H 1.961 -2.270 0.941
H 1.362 -3.739 0.201
H -0.559 -2.098 -0.572
H -1.200 -1.191 -2.534
H 0.383 -1.143 -2.988
H -0.079 1.032 -1.411
H 0.809 1.898 1.308
H 0.716 2.966 -0.118
H -2.982 1.854 2.251
H -2.050 0.555 1.447
H -1.339 1.437 2.831

11.323 eV higher:
25
positions
C 2.047 -2.866 0.277
C 1.577 -1.947 -0.978
O 2.171 -2.077 -2.211
C 0.238 -1.292 -0.930
N -0.296 -0.909 -2.279
C 0.098 -0.106 0.056
O 0.508 -0.437 1.168
N 0.347 0.964 -0.547
C 0.053 2.321 0.385
S -1.496 2.853 1.046
C -1.943 1.621 2.059
O -0.890 3.791 1.509
O -2.043 2.874 -0.402
H 3.103 -3.417 -0.083
H 1.928 -2.002 0.912
H 1.428 -3.819 0.363
H -0.386 -2.064 -0.532
H -1.232 -0.995 -2.691
H 0.496 -1.112 -2.994
H -0.042 1.083 -1.414
H 0.858 1.934 1.306
H 0.881 3.019 -0.009
H -2.980 2.033 2.241
H -2.067 0.613 1.484
H -1.194 1.625 2.851

# C/C=N/OC(=O)CS

3.575 eV higher:
15
positions
C 1.862 -0.335 1.964
C 1.371 0.381 0.797
N 0.445 0.108 0.090
O 0.217 0.935 -1.113
C -0.808 0.637 -1.800
O -0.928 1.350 -2.836
C -1.590 -0.292 -1.553
S -2.881 0.077 -0.194
H 2.754 -0.840 1.930
H 1.041 -1.215 2.104
H 1.849 0.222 2.844
H 2.037 1.117 0.408
H -2.380 -0.561 -2.445
H -1.123 -1.394 -1.216
H -1.873 0.087 0.716

Relaxed:
15
positions
C 1.779 -0.440 1.961
C 1.441 0.364 0.757
N 0.414 0.056 0.070
O 0.295 0.958 -1.016
C -0.766 0.705 -1.841
O -0.901 1.412 -2.796
C -1.692 -0.429 -1.487
S -2.845 0.034 -0.164
H 2.778 -0.863 1.863
H 1.060 -1.243 2.098
H 1.780 0.197 2.846
H 2.059 1.207 0.463
H -2.303 -0.612 -2.366
H -1.152 -1.326 -1.209
H -1.943 -0.020 0.820

# O=C1C=C(c2cccs2)C(=O)O1

0.431 eV higher:
16
positions
O 0.117 3.308 -2.904
C 0.077 2.212 -2.323
C -0.031 1.918 -0.823
C 0.053 0.626 -0.660
C -0.058 -0.221 0.521
C 0.070 -1.540 0.641
C -0.072 -2.003 1.967
C -0.310 -0.944 2.855
S -0.336 0.541 2.043
C 0.241 -0.032 -2.062
O 0.367 -1.190 -2.313
O 0.262 0.978 -2.981
H -0.194 2.703 -0.141
H 0.207 -2.221 -0.212
H -0.018 -3.039 2.335
H -0.403 -0.996 3.934

Relaxed:
16
positions
O 0.102 3.240 -2.874
C 0.110 2.202 -2.292
C -0.047 1.914 -0.859
C 0.038 0.585 -0.675
C -0.049 -0.203 0.527
C 0.047 -1.570 0.654
C -0.087 -1.999 1.996
C -0.282 -0.958 2.862
S -0.304 0.548 2.058
C 0.253 -0.025 -2.029
O 0.381 -1.169 -2.331
O 0.287 0.990 -2.955
H -0.199 2.694 -0.131
H 0.208 -2.220 -0.191
H -0.043 -3.030 2.309
H -0.415 -0.998 3.930